## Vibrations (calculated, isolated molecules, harmonic)

### CS[C@]1(S)CCC[C@@H]1/N=C/[C@H]1CCNC1, C11H20N2S2

Harmonic vibrations (cm^-1): 33, 33, 54, 76, 88, 136, 143, 153, 173, 206, 223, 247, 272, 290, 313, 326, 391, 414, 428, 477, 504, 565, 604, 641, 681, 715, 742, 772, 821, 838, 865, 893, 900, 914, 932, 937, 949, 959, 974, 981, 995, 1026, 1030, 1035, 1048, 1094, 1104, 1123, 1134, 1149, 1157, 1200, 1210, 1221, 1229, 1243, 1261, 1272, 1301, 1307, 1310, 1316, 1337, 1338, 1351, 1353, 1366, 1395, 1421, 1439, 1473, 1488, 1493, 1502, 1503, 1509, 1515, 1532, 1711, 2609, 2966, 2968, 2974, 2997, 3039, 3041, 3061, 3067, 3069, 3075, 3095, 3108, 3118, 3119, 3129, 3131, 3132, 3139, 3539
Zero-point energy: 792.7 kJ/mol
Entropy at 298.15 K (vibrations below 60 cm^-1 counted as 60): 534.9 J/(mol K)
Rotational constants (GHz): 0.825, 0.324, 0.295

### CS[C@]1(S)N[C@H](F)C[C@H]2[C@H](CCO)C[C@H]2[C@H]1CC1CCCCC1, C18H32FNOS2

Harmonic vibrations (cm^-1): 27, 35, 45, 54, 61, 77, 115, 121, 131, 139, 149, 151, 165, 170, 185, 209, 233, 241, 246, 265, 271, 281, 296, 298, 310, 340, 351, 366, 384, 419, 430, 436, 446, 456, 481, 497, 516, 531, 570, 616, 645, 696, 728, 745, 772, 790, 798, 806, 826, 849, 855, 863, 890, 899, 908, 932, 937, 944, 950, 956, 966, 973, 976, 986, 988, 1003, 1044, 1056, 1059, 1068, 1078, 1098, 1101, 1105, 1117, 1124, 1133, 1136, 1148, 1160, 1188, 1200, 1207, 1225, 1236, 1244, 1256, 1258, 1269, 1282, 1290, 1294, 1301, 1307, 1320, 1329, 1335, 1345, 1347, 1354, 1360, 1370, 1371, 1379, 1384, 1387, 1388, 1395, 1402, 1406, 1408, 1418, 1421, 1433, 1477, 1479, 1481, 1487, 1487, 1489, 1491, 1493, 1496, 1496, 1509, 1515, 1534, 2694, 2995, 2998, 2999, 3006, 3011, 3014, 3019, 3021, 3023, 3031, 3042, 3042, 3043, 3046, 3050, 3052, 3060, 3063, 3070, 3071, 3072, 3076, 3078, 3092, 3095, 3100, 3131, 3139, 3149, 3615, 3839
Zero-point energy: 1271.0 kJ/mol
Entropy at 298.15 K (vibrations below 60 cm^-1 counted as 60): 689.0 J/(mol K)
Rotational constants (GHz): 0.343, 0.133, 0.114

### CS[C@]1(S)N[C@H](F)C[C@H]2[C@@H](CCO)C[C@@H]2[C@H]1CC1CCCCC1, C18H32FNOS2

Harmonic vibrations (cm^-1): 16, 31, 38, 48, 62, 77, 92, 99, 123, 143, 145, 156, 163, 169, 183, 194, 207, 226, 243, 260, 268, 276, 290, 306, 320, 332, 354, 366, 376, 383, 417, 433, 438, 478, 481, 496, 515, 555, 576, 611, 647, 696, 706, 746, 763, 795, 807, 827, 834, 853, 866, 869, 884, 910, 915, 921, 946, 955, 958, 971, 978, 983, 988, 1017, 1032, 1042, 1051, 1065, 1070, 1079, 1094, 1108, 1113, 1119, 1125, 1133, 1140, 1146, 1150, 1171, 1184, 1189, 1202, 1213, 1221, 1233, 1252, 1262, 1264, 1271, 1274, 1285, 1289, 1301, 1312, 1316, 1327, 1330, 1333, 1343, 1345, 1355, 1365, 1370, 1378, 1384, 1385, 1389, 1398, 1405, 1411, 1415, 1418, 1459, 1469, 1477, 1485, 1490, 1492, 1494, 1498, 1499, 1500, 1506, 1507, 1519, 1527, 2698, 2990, 2998, 3009, 3018, 3019, 3020, 3023, 3026, 3033, 3037, 3038, 3042, 3043, 3046, 3046, 3048, 3059, 3061, 3065, 3070, 3075, 3077, 3085, 3091, 3096, 3122, 3141, 3146, 3147, 3531, 3856
Zero-point energy: 1271.1 kJ/mol
Entropy at 298.15 K (vibrations below 60 cm^-1 counted as 60): 695.6 J/(mol K)
Rotational constants (GHz): 0.214, 0.185, 0.113